Torsional energies of CC(=O)OC1C=CNC=C1 (calculated, gas phase, the rest relaxed at each angle, atoms numbered as in the SMILES, hydrogens last, from a machine-learned potential, ±0.1 kcal/mol)

C1-C2-O4-C5 angle (degrees)  energy (kcal/mol)
0                            7.8
30                           8.5
60                           11.4
90                           12.9
120                          8.1
150                          2.3
180                          0.0
210                          2.3
240                          8.1
270                          12.9
300                          11.4
330                          8.5